## Enthalpies of isomers, computed (isolated molecules, 298.15 K)

### C10H12N10O2S (±1.4 kJ/mol)

{"isomer": "N#C[C@@]1(COc2nnn[nH]2)C[C@H](NC(=O)c2cnn[nH]2)SCN1", "delta_h_relative_to_the_lowest_isomer_listed_kj_per_mol": 5}
{"isomer": "N#C[C@@]1(COc2nnn[nH]2)C[C@@H](NC(=O)c2cnn[nH]2)SCN1", "delta_h_relative_to_the_lowest_isomer_listed_kj_per_mol": 0}

### C17H22N4O2 (±4 kJ/mol)

{"isomer": "c1ccc2cc(OC[C@@]34CNCCO[C@@H]3CNCN4)ncc2c1", "delta_h_relative_to_the_lowest_isomer_listed_kj_per_mol": 58}
{"isomer": "COC(=O)c1cccc2[nH]cc(N(C)[C@@H]3CN[C@@H]4NCC[C@@H]43)c12", "delta_h_relative_to_the_lowest_isomer_listed_kj_per_mol": 0}
{"isomer": "O=C([C@@H](c1cnoc1)c1c[nH]nn1)[C@]12CCCC[C@H]1CCCC2", "delta_h_relative_to_the_lowest_isomer_listed_kj_per_mol": 149}

### C10H18O (±0.9 kJ/mol)

{"isomer": "CCC(=O)/C=C\\CC(C)(C)C", "delta_h_relative_to_the_lowest_isomer_listed_kj_per_mol": 8}
{"isomer": "CCC(=O)/C=C/CC(C)(C)C", "delta_h_relative_to_the_lowest_isomer_listed_kj_per_mol": 0}

### C18H26N2O3S (±1.4 kJ/mol)

{"isomer": "CC(=O)S[C@@H](c1ccccc1)[C@@H](O)C(=O)N[C@@]1(C)CNC[C@H](C)C1", "delta_h_relative_to_the_lowest_isomer_listed_kj_per_mol": 5}
{"isomer": "CC(=O)S[C@@H](c1ccccc1)[C@@H](O)C(=O)N[C@]1(C)CNC[C@H](C)C1", "delta_h_relative_to_the_lowest_isomer_listed_kj_per_mol": 0}
{"isomer": "CC(=O)S[C@@H](c1ccccc1)[C@@H](O)C(=O)N[C@]1(C)CNC[C@@H](C)C1", "delta_h_relative_to_the_lowest_isomer_listed_kj_per_mol": 9}
{"isomer": "CC(=O)S[C@@H](c1ccccc1)[C@@H](O)C(=O)N[C@@]1(C)CNC[C@@H](C)C1", "delta_h_relative_to_the_lowest_isomer_listed_kj_per_mol": 4}

### C10H14F3N3O2S (±1.2 kJ/mol)

{"isomer": "C#CC[C@@]1(S(N)(=O)=O)CNN(C(F)(F)F)[C@@]1(C)C=C", "delta_h_relative_to_the_lowest_isomer_listed_kj_per_mol": 1}
{"isomer": "C#CC[C@@]1(S(N)(=O)=O)CNN(C(F)(F)F)[C@]1(C)C=C", "delta_h_relative_to_the_lowest_isomer_listed_kj_per_mol": 0}

### C12H21F2N5OS2 (±1.3 kJ/mol)

{"isomer": "CN1C[C@@H](N([C@H](c2cnn[nH]2)C(F)F)C(C)(C)C)OC1(S)S", "delta_h_relative_to_the_lowest_isomer_listed_kj_per_mol": 11}
{"isomer": "CN1C[C@@H](N([C@@H](c2cnn[nH]2)C(F)F)C(C)(C)C)OC1(S)S", "delta_h_relative_to_the_lowest_isomer_listed_kj_per_mol": 0}

### C6H17NOSi (±1.7 kJ/mol)

{"isomer": "C[Si](C)(C)C[C@@H](O)CN", "delta_h_relative_to_the_lowest_isomer_listed_kj_per_mol": 0}
{"isomer": "C[Si](C)(C)[C@@H](N)CCO", "delta_h_relative_to_the_lowest_isomer_listed_kj_per_mol": 29}

### C4H8O5S (±1.9 kJ/mol)

{"isomer": "O=S(=O)(O)O[C@@H]1CCCO1", "delta_h_relative_to_the_lowest_isomer_listed_kj_per_mol": 0}
{"isomer": "CS(=O)(=O)[C@@H](O)C(=O)CO", "delta_h_relative_to_the_lowest_isomer_listed_kj_per_mol": 59}
{"isomer": "COC(=O)[C@@H](O)S(C)(=O)=O", "delta_h_relative_to_the_lowest_isomer_listed_kj_per_mol": 34}